**Bonds broken and formed (computed, isolated molecules, 298.15 K, bond dissociation enthalpies in kJ/mol, from a machine-learned potential, ±2 kJ/mol)**

N=C(Cc1cccs1)OCC=O + Cl (hydrogen chloride) -> ClCc1cccs1 (2-chloromethylthiophene) + N=COCC=O: ΔH 59.6 kJ/mol
  broken: C-C in N=C(Cc1cccs1)OCC=O 340.7, Cl-H in Cl (hydrogen chloride) 431.1
  formed: C-Cl in ClCc1cccs1 (2-chloromethylthiophene) 285.8, C-H in N=COCC=O 426.4

CCCC=CS(C)=O + O (water) -> CS(=O)C=CCCO + C (methane): ΔH 36.5 kJ/mol
  broken: C-C in CCCC=CS(C)=O 377.2, O-H in O (water) 496.4
  formed: C-O in CS(=O)C=CCCO 399.1, C-H in C (methane) 438.0